Geometry of O=C(CO)[C@@H](O)CCl, C4H7ClO3, calculated (gas phase, Å, at the energy minimum)

Rotational constants (GHz): 2.565, 1.050, 0.990

15
C4H7ClO3
O 1.72 -0.56 0.36
C 0.63 -0.03 0.46
C 0.51 1.37 1.00
O 1.76 1.87 1.37
C -0.63 -0.79 0.07
O -1.80 -0.02 0.22
C -0.49 -1.36 -1.33
Cl -0.48 -0.03 -2.53
H -0.18 1.36 1.84
H 0.05 1.98 0.22
H 2.41 1.20 1.12
H -0.72 -1.62 0.76
H -1.89 0.54 -0.56
H 0.45 -1.89 -1.43
H -1.33 -2.00 -1.57